Proton affinities (computed, isolated molecules, 298.15 K, machine-learned potential, ±0.02 eV):

CC(=O)C(O)OC(F)(F)F:

ion formed: atom | proton affinity (eV)
- CC(=[OH+])C(O)OC(F)(F)F: O | 8.108

CC(C)(C)COC(=N)CCC#N:

- CC(C)(C)COC(=[NH2+])CCC#N: N | 9.729
- CC(C)(C)C[OH+]C(=N)CCC#N: O | 8.093

CCOC#CC1CO1:

- CC[OH+]C#CC1CO1: O | 7.409

C=CC(OC=N)OC(F)(F)F:

- C=CC(OC=[NH2+])OC(F)(F)F: N | 9.356
- C=CC(OC(F)(F)F)[OH+]C=N: O | 7.732

[N-]=[N+]=NC(=O)CC(F)F:

- [N-]=[N+]=NC(=[OH+])CC(F)F: O | 8.322

CS(=O)CSCC(F)F:

- CS(=[OH+])CSCC(F)F: O | 9.156

N#CC1=CC(C2CCC2)C1:

- [NH+]#CC1=CC(C2CCC2)C1: N | 8.446

C1NC2CCC3CCC32O1:

- C1[NH2+]C2CCC3CCC32O1: N | 9.677
- C1NC2CCC3CCC32[OH+]1: O | 8.661

COCS(=O)(=O)O:

- COCS(=O)(O)=[OH+]: O | 7.899
- C[OH+]CS(=O)(=O)O: O | 7.783

CC(=O)c1cccc(OCC(C)C)c1:

- CC(=[OH+])c1cccc(OCC(C)C)c1: O | 9.015
- CC(=O)c1cccc([OH+]CC(C)C)c1: O | 8.331